# Bond dissociation enthalpies, computed (gas phase, 298.15 K, ±0.02 eV)

## COC(=O)C=COc1ccccc1

{"bond": "C-O", "radicals_formed": "COC(=O)C=C[O] + phenyl radical, [c]1ccccc1", "bond_dissociation_enthalpy_ev": 3.505}
{"bond": "C-O", "radicals_formed": "[CH]=CC(=O)OC + phenoxy radical, [O]c1ccccc1", "bond_dissociation_enthalpy_ev": 3.580}
{"bond": "C-O", "radicals_formed": "methyl radical, [CH3] + [O]C(=O)C=COc1ccccc1", "bond_dissociation_enthalpy_ev": 3.799}
{"bond": "C-H", "radicals_formed": "[CH2]OC(=O)C=COc1ccccc1 + hydrogen atom, [H]", "bond_dissociation_enthalpy_ev": 4.287}
{"bond": "C-O", "radicals_formed": "methoxy radical, C[O] + O=[C]C=COc1ccccc1", "bond_dissociation_enthalpy_ev": 4.292}
{"bond": "C-C", "radicals_formed": "CO[C]=O + [CH]=COc1ccccc1", "bond_dissociation_enthalpy_ev": 4.772}
{"bond": "C-H", "radicals_formed": "COC(=O)C=[C]Oc1ccccc1 + hydrogen atom, [H]", "bond_dissociation_enthalpy_ev": 4.813}
{"bond": "C-H", "radicals_formed": "COC(=O)C=COc1c[c]ccc1 + hydrogen atom, [H]", "bond_dissociation_enthalpy_ev": 4.898}
{"bond": "C-H", "radicals_formed": "COC(=O)C=COc1cc[c]cc1 + hydrogen atom, [H]", "bond_dissociation_enthalpy_ev": 4.925}
{"bond": "C-H", "radicals_formed": "COC(=O)C=COc1[c]cccc1 + hydrogen atom, [H]", "bond_dissociation_enthalpy_ev": 4.975}
{"bond": "C-H", "radicals_formed": "COC(=O)[C]=COc1ccccc1 + hydrogen atom, [H]", "bond_dissociation_enthalpy_ev": 4.993}

## COC(=O)C=CP(C)C

{"bond": "C-P", "radicals_formed": "COC(=O)C=C[P]C + methyl radical, [CH3]", "bond_dissociation_enthalpy_ev": 2.985}
{"bond": "C-P", "radicals_formed": "[CH]=CC(=O)OC + C[P]C", "bond_dissociation_enthalpy_ev": 3.709}
{"bond": "C-O", "radicals_formed": "methyl radical, [CH3] + CP(C)C=CC([O])=O", "bond_dissociation_enthalpy_ev": 3.761}
{"bond": "C-H", "radicals_formed": "[CH2]OC(=O)C=CP(C)C + hydrogen atom, [H]", "bond_dissociation_enthalpy_ev": 4.251}
{"bond": "C-H", "radicals_formed": "[CH2]P(C)C=CC(=O)OC + hydrogen atom, [H]", "bond_dissociation_enthalpy_ev": 4.255}
{"bond": "C-O", "radicals_formed": "methoxy radical, C[O] + CP(C)C=C[C]=O", "bond_dissociation_enthalpy_ev": 4.293}
{"bond": "C-H", "radicals_formed": "COC(=O)C=[C]P(C)C + hydrogen atom, [H]", "bond_dissociation_enthalpy_ev": 4.478}
{"bond": "C-C", "radicals_formed": "CO[C]=O + [CH]=CP(C)C", "bond_dissociation_enthalpy_ev": 4.503}
{"bond": "C-H", "radicals_formed": "COC(=O)[C]=CP(C)C + hydrogen atom, [H]", "bond_dissociation_enthalpy_ev": 4.778}

## COC(=O)C=C[SiH3]

{"bond": "C-O", "radicals_formed": "methyl radical, [CH3] + [O]C(=O)C=C[SiH3]", "bond_dissociation_enthalpy_ev": 3.852}
{"bond": "Si-H", "radicals_formed": "COC(=O)C=C[SiH2] + hydrogen atom, [H]", "bond_dissociation_enthalpy_ev": 3.890}
{"bond": "C-Si", "radicals_formed": "[CH]=CC(=O)OC + [SiH3]", "bond_dissociation_enthalpy_ev": 4.284}
{"bond": "C-H", "radicals_formed": "[CH2]OC(=O)C=C[SiH3] + hydrogen atom, [H]", "bond_dissociation_enthalpy_ev": 4.307}
{"bond": "C-O", "radicals_formed": "methoxy radical, C[O] + O=[C]C=C[SiH3]", "bond_dissociation_enthalpy_ev": 4.379}
{"bond": "C-C", "radicals_formed": "CO[C]=O + [CH]=C[SiH3]", "bond_dissociation_enthalpy_ev": 4.465}
{"bond": "C-H", "radicals_formed": "COC(=O)C=[C][SiH3] + hydrogen atom, [H]", "bond_dissociation_enthalpy_ev": 4.549}
{"bond": "C-H", "radicals_formed": "COC(=O)[C]=C[SiH3] + hydrogen atom, [H]", "bond_dissociation_enthalpy_ev": 4.759}

## COC(=O)C=Cc1ccc(F)cc1

{"bond": "C-O", "radicals_formed": "methyl radical, [CH3] + [O]C(=O)C=Cc1ccc(F)cc1", "bond_dissociation_enthalpy_ev": 3.812}
{"bond": "C-H", "radicals_formed": "[CH2]OC(=O)C=Cc1ccc(F)cc1 + hydrogen atom, [H]", "bond_dissociation_enthalpy_ev": 4.288}
{"bond": "C-O", "radicals_formed": "methoxy radical, C[O] + O=[C]C=Cc1ccc(F)cc1", "bond_dissociation_enthalpy_ev": 4.327}
{"bond": "C-H", "radicals_formed": "COC(=O)C=[C]c1ccc(F)cc1 + hydrogen atom, [H]", "bond_dissociation_enthalpy_ev": 4.614}
{"bond": "C-C", "radicals_formed": "CO[C]=O + [CH]=Cc1ccc(F)cc1", "bond_dissociation_enthalpy_ev": 4.624}
{"bond": "C-H", "radicals_formed": "COC(=O)[C]=Cc1ccc(F)cc1 + hydrogen atom, [H]", "bond_dissociation_enthalpy_ev": 4.871}
{"bond": "C-H", "radicals_formed": "COC(=O)C=Cc1[c]cc(F)cc1 + hydrogen atom, [H]", "bond_dissociation_enthalpy_ev": 4.884}
{"bond": "C-H", "radicals_formed": "COC(=O)C=Cc1c[c]c(F)cc1 + hydrogen atom, [H]", "bond_dissociation_enthalpy_ev": 5.006}
{"bond": "C-C", "radicals_formed": "[CH]=CC(=O)OC + Fc1cc[c]cc1", "bond_dissociation_enthalpy_ev": 5.187}
{"bond": "C-F", "radicals_formed": "COC(=O)C=Cc1cc[c]cc1 + fluorine atom, [F]", "bond_dissociation_enthalpy_ev": 5.493}

## COC(=O)C=Cc1ccc(N)cc1

{"bond": "C-O", "radicals_formed": "methyl radical, [CH3] + Nc1ccc(C=CC([O])=O)cc1", "bond_dissociation_enthalpy_ev": 3.779}
{"bond": "N-H", "radicals_formed": "COC(=O)C=Cc1ccc([NH])cc1 + hydrogen atom, [H]", "bond_dissociation_enthalpy_ev": 3.888}
{"bond": "C-H", "radicals_formed": "[CH2]OC(=O)C=Cc1ccc(N)cc1 + hydrogen atom, [H]", "bond_dissociation_enthalpy_ev": 4.278}
{"bond": "C-O", "radicals_formed": "methoxy radical, C[O] + Nc1ccc(C=C[C]=O)cc1", "bond_dissociation_enthalpy_ev": 4.301}
{"bond": "C-N", "radicals_formed": "COC(=O)C=Cc1cc[c]cc1 + amino radical, [NH2]", "bond_dissociation_enthalpy_ev": 4.568}
{"bond": "C-H", "radicals_formed": "COC(=O)C=[C]c1ccc(N)cc1 + hydrogen atom, [H]", "bond_dissociation_enthalpy_ev": 4.579}
{"bond": "C-C", "radicals_formed": "CO[C]=O + [CH]=Cc1ccc(N)cc1", "bond_dissociation_enthalpy_ev": 4.660}
{"bond": "C-H", "radicals_formed": "COC(=O)[C]=Cc1ccc(N)cc1 + hydrogen atom, [H]", "bond_dissociation_enthalpy_ev": 4.875}
{"bond": "C-H", "radicals_formed": "COC(=O)C=Cc1[c]cc(N)cc1 + hydrogen atom, [H]", "bond_dissociation_enthalpy_ev": 4.900}
{"bond": "C-H", "radicals_formed": "COC(=O)C=Cc1c[c]c(N)cc1 + hydrogen atom, [H]", "bond_dissociation_enthalpy_ev": 4.921}
{"bond": "C-C", "radicals_formed": "[CH]=CC(=O)OC + Nc1cc[c]cc1", "bond_dissociation_enthalpy_ev": 5.242}

## COC(=O)C=Cc1ccco1

{"bond": "C-O", "radicals_formed": "methyl radical, [CH3] + [O]C(=O)C=Cc1ccco1", "bond_dissociation_enthalpy_ev": 3.807}
{"bond": "C-H", "radicals_formed": "[CH2]OC(=O)C=Cc1ccco1 + hydrogen atom, [H]", "bond_dissociation_enthalpy_ev": 4.285}
{"bond": "C-O", "radicals_formed": "methoxy radical, C[O] + O=[C]C=Cc1ccco1", "bond_dissociation_enthalpy_ev": 4.329}
{"bond": "C-H", "radicals_formed": "COC(=O)C=[C]c1ccco1 + hydrogen atom, [H]", "bond_dissociation_enthalpy_ev": 4.682}
{"bond": "C-C", "radicals_formed": "CO[C]=O + [CH]=Cc1ccco1", "bond_dissociation_enthalpy_ev": 4.715}
{"bond": "C-H", "radicals_formed": "COC(=O)[C]=Cc1ccco1 + hydrogen atom, [H]", "bond_dissociation_enthalpy_ev": 4.958}
{"bond": "C-H", "radicals_formed": "COC(=O)C=Cc1cc[c]o1 + hydrogen atom, [H]", "bond_dissociation_enthalpy_ev": 5.196}
{"bond": "C-H", "radicals_formed": "COC(=O)C=Cc1c[c]co1 + hydrogen atom, [H]", "bond_dissociation_enthalpy_ev": 5.211}
{"bond": "C-H", "radicals_formed": "COC(=O)C=Cc1[c]cco1 + hydrogen atom, [H]", "bond_dissociation_enthalpy_ev": 5.214}
{"bond": "C-C", "radicals_formed": "[CH]=CC(=O)OC + [c]1ccco1", "bond_dissociation_enthalpy_ev": 5.612}